Bond lengths and angles, calculated (gas phase, atoms numbered as in the SMILES, hydrogens last)

FC(F)(F)O/C=C\C=C/CCl

bond	length (Å)
F1-C2	1.316
C2-F3	1.333
C2-F4	1.333
C2-O5	1.348
O5-C6	1.385
C6=C7	1.334
C7-C8	1.451
C8=C9	1.342
C9-C10	1.486
C10-Cl11	1.799

angle	value (degrees)
F1-C2-F3	108.8
F1-C2-F4	108.8
F1-C2-O5	107.9
F3-C2-F4	107.0
F3-C2-O5	112.1
F4-C2-O5	112.1
C2-O5-C6	115.6
O5-C6-C7	120.0
C6-C7-C8	124.0
C7-C8-C9	125.6
C8-C9-C10	125.5
C9-C10-Cl11	110.5

FC(F)(F)O/C=C\C=C\CCl

bond	length (Å)
F1-C2	1.333
C2-F3	1.334
C2-F4	1.316
C2-O5	1.347
O5-C6	1.386
C6=C7	1.333
C7-C8	1.450
C8=C9	1.339
C9-C10	1.484
C10-Cl11	1.797

angle	value (degrees)
F1-C2-F3	106.9
F1-C2-F4	108.8
F1-C2-O5	112.1
F3-C2-F4	108.8
F3-C2-O5	112.1
F4-C2-O5	107.9
C2-O5-C6	115.7
O5-C6-C7	119.8
C6-C7-C8	124.6
C7-C8-C9	122.9
C8-C9-C10	122.8
C9-C10-Cl11	110.6

FC(F)(F)O/C=C/C=C\Cc1ccccc1

bond	length (Å)
F1-C2	1.335
C2-F3	1.317
C2-F4	1.335
C2-O5	1.346
O5-C6	1.386
C6=C7	1.332
C7-C8	1.451
C8=C9	1.342
C9-C10	1.499
C10-C11	1.512
C11:C12	1.396
C12:C13	1.389
C13:C14	1.392
C14:C15	1.389
C15:C16	1.392
C16:C11	1.392

angle	value (degrees)
F1-C2-F3	108.7
F1-C2-F4	106.8
F1-C2-O5	112.2
F3-C2-F4	108.7
F3-C2-O5	108.0
F4-C2-O5	112.2
C2-O5-C6	115.6
O5-C6-C7	119.5
C6-C7-C8	121.4
C7-C8-C9	126.0
C8-C9-C10	126.7
C9-C10-C11	111.8
C10-C11-C12	120.2
C10-C11-C16	121.1

FC(F)(F)O/C=C\C=C/Cc1ccccc1

bond	length (Å)
F1-C2	1.317
C2-F3	1.335
C2-F4	1.334
C2-O5	1.346
O5-C6	1.388
C6=C7	1.334
C7-C8	1.451
C8=C9	1.343
C9-C10	1.498
C10-C11	1.512
C11:C12	1.396
C12:C13	1.389
C13:C14	1.392
C14:C15	1.389
C15:C16	1.392
C16:C11	1.392

angle	value (degrees)
F1-C2-F3	108.7
F1-C2-F4	108.7
F1-C2-O5	108.0
F3-C2-F4	106.9
F3-C2-O5	112.2
F4-C2-O5	112.2
C2-O5-C6	115.7
O5-C6-C7	119.9
C6-C7-C8	124.3
C7-C8-C9	125.5
C8-C9-C10	126.9
C9-C10-C11	111.9
C10-C11-C12	120.2
C10-C11-C16	121.1